## Conformers, computed (isolated molecules, atoms numbered as in the SMILES, hydrogens last, ±0.4 kJ/mol)

### O=C(Nc1cnccn1)[C@@H](Oc1ccccc1)[C@@H]1CCCSC1

| conformer | shape | ΔE (kJ/mol) |
| --- | --- | --- |
| 1 | O1-C2-N3-C4 -1°; C2-N3-C4-C5 0°; O1-C2-C10-O11 166°; C2-C10-O11-C12 -79°; C10-O11-C12-C13 10° | 0.0 |
| 2 | O1-C2-N3-C4 5°; C2-N3-C4-C5 -7°; O1-C2-C10-O11 -71°; C2-C10-O11-C12 -62°; C10-O11-C12-C13 105°; C10 on C18 equatorial | 0.9 |
| 3 | O1-C2-N3-C4 -3°; C2-N3-C4-C5 5°; O1-C2-C10-O11 149°; C2-C10-O11-C12 -72°; C10-O11-C12-C13 4° | 1.1 |
| 4 | O1-C2-N3-C4 0°; C2-N3-C4-C5 -5°; O1-C2-C10-O11 165°; C2-C10-O11-C12 -82°; C10-O11-C12-C13 -167° | 3.4 |
| 5 | O1-C2-N3-C4 -1°; C2-N3-C4-C5 0°; O1-C2-C10-O11 158°; C2-C10-O11-C12 -76°; C10-O11-C12-C13 -173° | 5.1 |

### CCC[C@@H](CN)CC=O

| conformer | shape | ΔE (kJ/mol) |
| --- | --- | --- |
| 1 | C1-C2-C3-C4 179°; C2-C3-C4-C5 74°; C3-C4-C5-N6 -171°; C4-C5-N6-H20 -170°; C3-C4-C7-C8 72° | 0.0 |
| 2 | C1-C2-C3-C4 -174°; C2-C3-C4-C5 173°; C3-C4-C5-N6 -172°; C4-C5-N6-H20 -161°; C3-C4-C7-C8 174° | 0.2 |
| 3 | C1-C2-C3-C4 174°; C2-C3-C4-C5 67°; C3-C4-C5-N6 -174°; C4-C5-N6-H20 79°; C3-C4-C7-C8 170° | 1.5 |
| 4 | C1-C2-C3-C4 -178°; C2-C3-C4-C5 -61°; C3-C4-C5-N6 -59°; C4-C5-N6-H20 -59°; C3-C4-C7-C8 159° | 2.5 |
| 5 | C1-C2-C3-C4 -174°; C2-C3-C4-C5 175°; C3-C4-C5-N6 -63°; C4-C5-N6-H20 -165°; C3-C4-C7-C8 172° | 2.5 |

### O=[N+]([O-])CNS(=O)(=O)CCl

| conformer | shape | ΔE (kJ/mol) |
| --- | --- | --- |
| 1 | O1-N2-C4-N5 6°; N2-C4-N5-S6 -89°; C4-N5-S6-O7 -152°; N5-S6-C9-Cl10 60° | 0.0 |
| 2 | O1-N2-C4-N5 171°; N2-C4-N5-S6 -96°; C4-N5-S6-O7 -43°; N5-S6-C9-Cl10 -72° | 1.8 |
| 3 | O1-N2-C4-N5 169°; N2-C4-N5-S6 -80°; C4-N5-S6-O7 143°; N5-S6-C9-Cl10 60° | 4.3 |
| 4 | O1-N2-C4-N5 -93°; N2-C4-N5-S6 90°; C4-N5-S6-O7 36°; N5-S6-C9-Cl10 -54° | 6.5 |
| 5 | O1-N2-C4-N5 5°; N2-C4-N5-S6 -94°; C4-N5-S6-O7 -25°; N5-S6-C9-Cl10 177° | 8.3 |

15
O=[N+]([O-])CNS(=O)(=O)CCl conformer 1, 0.0 kJ/mol
O -0.0666 1.0330 1.7580
N -1.1499 1.2309 1.2381
O -1.9432 2.1042 1.5328
C -1.5891 0.3242 0.0898
N -0.7264 -0.7614 -0.1593
S 0.5531 -0.6682 -1.1727
O 0.7710 -1.9754 -1.6804
O 0.3122 0.4580 -2.0135
C 1.9620 -0.2366 -0.1689
Cl 2.2545 -1.4424 1.0785
H -2.5818 -0.0090 0.3737
H -1.6430 0.9787 -0.7740
H -0.7355 -1.5613 0.4527
H 1.7740 0.7252 0.2942
H 2.8087 -0.2000 -0.8490

15
O=[N+]([O-])CNS(=O)(=O)CCl conformer 2, 1.8 kJ/mol
O -2.5817 -1.1895 1.1106
N -1.7552 -0.9725 0.2474
O -1.1865 -1.8058 -0.4372
C -1.4570 0.4958 -0.0203
N -0.3527 0.6821 -0.8847
S 1.1604 0.9637 -0.3330
O 1.0478 1.9078 0.7221
O 1.9494 1.1827 -1.4964
C 1.7733 -0.5690 0.3543
Cl 1.0051 -0.9785 1.8844
H -2.3782 0.8763 -0.4536
H -1.2772 0.9555 0.9456
H -0.3790 0.2262 -1.7843
H 1.5944 -1.3607 -0.3670
H 2.8370 -0.4141 0.5121

15
O=[N+]([O-])CNS(=O)(=O)CCl conformer 3, 4.3 kJ/mol
O 0.0567 -1.4784 -3.0660
N -0.3086 -0.5661 -2.3491
O -0.4962 0.5891 -2.6806
C -0.6099 -0.9541 -0.9104
N -0.7824 0.1666 -0.0556
S 0.5496 0.9416 0.5228
O 0.2511 2.3329 0.5467
O 1.6979 0.4016 -0.1205
C 0.5844 0.4416 2.2326
Cl 0.7293 -1.3036 2.4121
H 0.2205 -1.5727 -0.5937
H -1.5215 -1.5415 -0.9709
H -1.4888 0.8324 -0.3377
H -0.3338 0.7833 2.6984
H 1.4516 0.9271 2.6718

15
O=[N+]([O-])CNS(=O)(=O)CCl conformer 4, 6.5 kJ/mol
O 1.2030 -0.8544 1.7265
N 0.2104 -0.1782 1.9525
O 0.1373 0.7436 2.7465
C -1.0303 -0.4684 1.1315
N -1.0858 0.3682 -0.0159
S -0.4203 -0.0551 -1.4497
O -0.6053 -1.4593 -1.5958
O -0.9053 0.8924 -2.3886
C 1.3419 0.1731 -1.2819
Cl 1.7298 1.7991 -0.7297
H -1.8666 -0.2683 1.7923
H -0.9747 -1.5083 0.8300
H -1.2077 1.3608 0.1175
H 1.7121 -0.5528 -0.5650
H 1.7616 0.0077 -2.2703